## Computed geometry (gas phase, Å, at the energy minimum)

### O=CNC(=S)Nc1ccncc1, C7H7N3OS

19
O=CNC(=S)Nc1ccncc1
O -2.34 1.53 1.58
H 1.97 0.01 -1.38
N -0.28 0.57 0.17
H -2.37 3.56 1.49
C 0.31 -0.65 -0.18
N -0.80 2.79 0.43
C 1.44 -0.82 -0.97
H -1.11 0.51 0.76
C -0.33 -1.79 0.31
C 0.07 1.84 -0.13
H -0.30 -3.93 0.39
N 1.27 -3.23 -0.75
C -1.90 2.61 1.22
S 1.32 2.41 -1.04
H -1.21 -1.70 0.93
H -0.54 3.73 0.20
H 2.75 -2.28 -1.82
C 0.19 -3.03 0.01
C 1.87 -2.13 -1.21

Rotational constants (GHz): 1.419, 0.535, 0.389

### O=[N+]([O-])NC(=S)NCF, C2H4FN3O2S

13
O=[N+]([O-])NC(=S)NCF
C -0.09 -0.07 -0.79
H -2.27 0.15 1.63
H 1.65 -0.54 -1.79
C -1.93 0.53 0.67
N 2.20 -0.60 0.12
N -0.60 0.08 0.44
O 3.31 -0.85 -0.28
N 1.25 -0.46 -0.87
O 1.86 -0.48 1.29
H 0.03 -0.03 1.22
S -0.88 0.14 -2.22
F -1.96 1.91 0.73
H -2.57 0.22 -0.15

Rotational constants (GHz): 2.099, 0.890, 0.657